## Bond strengths, computed (gas phase, 298.15 K, from a machine-learned potential, ±0.5 kcal/mol)

### CC(=O)N1CCC(C2CC2)CC1=O

| bond | radicals formed | bond dissociation enthalpy (kcal/mol) |
| --- | --- | --- |
| C-C | methyl radical, [CH3] + O=[C]N1CCC(C2CC2)CC1=O | 88.4 |
| C-H | CC(=O)N1CCC(C2CC2)[CH]C1=O + hydrogen atom, [H] | 92.5 |
| C-H | CC(=O)N1[CH]CC(C2CC2)CC1=O + hydrogen atom, [H] | 94.0 |
| C-H | CC(=O)N1CC[C](C2CC2)CC1=O + hydrogen atom, [H] | 94.8 |
| C-N | acetyl radical, C[C]=O + O=C1CC(C2CC2)CC[N]1 | 95.5 |
| C-C | CC(=O)N1CC[CH]CC1=O + [CH]1CC1 | 96.9 |
| C-H | [CH2]C(=O)N1CCC(C2CC2)CC1=O + hydrogen atom, [H] | 97.7 |
| C-H | CC(=O)N1C[CH]C(C2CC2)CC1=O + hydrogen atom, [H] | 98.9 |
| C-H | CC(=O)N1CCC([C]2CC2)CC1=O + hydrogen atom, [H] | 106.8 |
| C-H | CC(=O)N1CCC(C2[CH]C2)CC1=O + hydrogen atom, [H] | 109.1 |

### CC(=O)N1CCC(C=O)CC1=O

| bond | radicals formed | bond dissociation enthalpy (kcal/mol) |
| --- | --- | --- |
| C-C | CC(=O)N1CC[CH]CC1=O + formyl radical, [CH]=O | 79.9 |
| C-H | CC(=O)N1CC[C](C=O)CC1=O + hydrogen atom, [H] | 85.9 |
| C-C | methyl radical, [CH3] + O=[C]N1CCC(C=O)CC1=O | 88.9 |
| C-H | CC(=O)N1CCC([C]=O)CC1=O + hydrogen atom, [H] | 89.8 |
| C-H | CC(=O)N1CCC(C=O)[CH]C1=O + hydrogen atom, [H] | 92.7 |
| C-H | CC(=O)N1[CH]CC(C=O)CC1=O + hydrogen atom, [H] | 93.6 |
| C-N | acetyl radical, C[C]=O + O=CC1CC[N]C(=O)C1 | 95.7 |
| C-H | [CH2]C(=O)N1CCC(C=O)CC1=O + hydrogen atom, [H] | 98.2 |
| C-H | CC(=O)N1C[CH]C(C=O)CC1=O + hydrogen atom, [H] | 98.7 |

### CC(=O)N1CCC(CN)CC1=O

| bond | radicals formed | bond dissociation enthalpy (kcal/mol) |
| --- | --- | --- |
| C-C | CC(=O)N1CC[CH]CC1=O + [CH2]N | 80.2 |
| C-N | [CH2]C1CCN(C(C)=O)C(=O)C1 + amino radical, [NH2] | 86.2 |
| C-C | methyl radical, [CH3] + NCC1CCN([C]=O)C(=O)C1 | 88.0 |
| C-H | CC(=O)N1CCC([CH]N)CC1=O + hydrogen atom, [H] | 92.0 |
| C-H | CC(=O)N1CCC(CN)[CH]C1=O + hydrogen atom, [H] | 92.4 |
| C-H | CC(=O)N1[CH]CC(CN)CC1=O + hydrogen atom, [H] | 94.2 |
| C-N | acetyl radical, C[C]=O + NCC1CC[N]C(=O)C1 | 95.3 |
| C-H | CC(=O)N1CC[C](CN)CC1=O + hydrogen atom, [H] | 96.3 |
| C-H | [CH2]C(=O)N1CCC(CN)CC1=O + hydrogen atom, [H] | 97.5 |
| C-H | CC(=O)N1C[CH]C(CN)CC1=O + hydrogen atom, [H] | 98.8 |
| N-H | CC(=O)N1CCC(C[NH])CC1=O + hydrogen atom, [H] | 99.3 |

### CC(=O)N1CCC(Cc2ccccc2)CC1=O

| bond | radicals formed | bond dissociation enthalpy (kcal/mol) |
| --- | --- | --- |
| C-C | CC(=O)N1CC[CH]CC1=O + benzyl radical, [CH2]c1ccccc1 | 76.0 |
| C-C | methyl radical, [CH3] + O=[C]N1CCC(Cc2ccccc2)CC1=O | 88.4 |
| C-H | CC(=O)N1CCC([CH]c2ccccc2)CC1=O + hydrogen atom, [H] | 89.1 |
| C-H | CC(=O)N1CCC(Cc2ccccc2)[CH]C1=O + hydrogen atom, [H] | 92.6 |
| C-H | CC(=O)N1[CH]CC(Cc2ccccc2)CC1=O + hydrogen atom, [H] | 94.1 |
| C-N | acetyl radical, C[C]=O + O=C1CC(Cc2ccccc2)CC[N]1 | 95.5 |
| C-H | CC(=O)N1CC[C](Cc2ccccc2)CC1=O + hydrogen atom, [H] | 97.7 |
| C-H | [CH2]C(=O)N1CCC(Cc2ccccc2)CC1=O + hydrogen atom, [H] | 97.9 |
| C-H | CC(=O)N1C[CH]C(Cc2ccccc2)CC1=O + hydrogen atom, [H] | 99.0 |
| C-C | [CH2]C1CCN(C(C)=O)C(=O)C1 + phenyl radical, [c]1ccccc1 | 104.0 |
| C-H | CC(=O)N1CCC(Cc2[c]cccc2)CC1=O + hydrogen atom, [H] | 112.5 |
| C-H | CC(=O)N1CCC(Cc2c[c]ccc2)CC1=O + hydrogen atom, [H] | 112.6 |
| C-H | CC(=O)N1CCC(Cc2cc[c]cc2)CC1=O + hydrogen atom, [H] | 113.0 |

### CC(=O)N1CCC(Cl)CC1=O

| bond | radicals formed | bond dissociation enthalpy (kcal/mol) |
| --- | --- | --- |
| C-Cl | CC(=O)N1CC[CH]CC1=O + chlorine atom, [Cl] | 82.6 |
| C-C | methyl radical, [CH3] + O=[C]N1CCC(Cl)CC1=O | 88.8 |
| C-H | CC(=O)N1CCC(Cl)[CH]C1=O + hydrogen atom, [H] | 93.9 |
| C-H | CC(=O)N1[CH]CC(Cl)CC1=O + hydrogen atom, [H] | 94.3 |
| C-N | acetyl radical, C[C]=O + O=C1CC(Cl)CC[N]1 | 95.7 |
| C-H | CC(=O)N1CC[C](Cl)CC1=O + hydrogen atom, [H] | 95.8 |
| C-H | [CH2]C(=O)N1CCC(Cl)CC1=O + hydrogen atom, [H] | 97.8 |
| C-H | CC(=O)N1C[CH]C(Cl)CC1=O + hydrogen atom, [H] | 98.7 |

### CC(=O)N1CCC(N)CC1=O

| bond | radicals formed | bond dissociation enthalpy (kcal/mol) |
| --- | --- | --- |
| C-N | CC(=O)N1CC[CH]CC1=O + amino radical, [NH2] | 85.0 |
| C-C | methyl radical, [CH3] + NC1CCN([C]=O)C(=O)C1 | 88.6 |
| C-H | CC(=O)N1CC[C](N)CC1=O + hydrogen atom, [H] | 91.5 |
| C-H | CC(=O)N1CCC(N)[CH]C1=O + hydrogen atom, [H] | 93.5 |
| C-H | CC(=O)N1[CH]CC(N)CC1=O + hydrogen atom, [H] | 94.2 |
| C-N | acetyl radical, C[C]=O + NC1CC[N]C(=O)C1 | 95.3 |
| C-H | [CH2]C(=O)N1CCC(N)CC1=O + hydrogen atom, [H] | 97.8 |
| C-H | CC(=O)N1C[CH]C(N)CC1=O + hydrogen atom, [H] | 100.4 |
| N-H | CC(=O)N1CCC([NH])CC1=O + hydrogen atom, [H] | 101.4 |

### CC(=O)N1CCC(O)CC1=O

| bond | radicals formed | bond dissociation enthalpy (kcal/mol) |
| --- | --- | --- |
| C-C | methyl radical, [CH3] + O=[C]N1CCC(O)CC1=O | 88.4 |
| C-O | CC(=O)N1CC[CH]CC1=O + hydroxyl radical, [OH] | 93.9 |
| C-H | CC(=O)N1[CH]CC(O)CC1=O + hydrogen atom, [H] | 94.5 |
| C-H | CC(=O)N1CCC(O)[CH]C1=O + hydrogen atom, [H] | 94.5 |
| C-H | CC(=O)N1CC[C](O)CC1=O + hydrogen atom, [H] | 94.6 |
| C-N | acetyl radical, C[C]=O + O=C1CC(O)CC[N]1 | 95.1 |
| C-H | [CH2]C(=O)N1CCC(O)CC1=O + hydrogen atom, [H] | 97.8 |
| C-H | CC(=O)N1C[CH]C(O)CC1=O + hydrogen atom, [H] | 100.0 |
| O-H | CC(=O)N1CCC([O])CC1=O + hydrogen atom, [H] | 107.3 |

### CC(=O)N1CCC(S(C)(=O)=O)CC1=O

| bond | radicals formed | bond dissociation enthalpy (kcal/mol) |
| --- | --- | --- |
| C-S | CC(=O)N1CC[CH]CC1=O + C[S](=O)=O | 68.7 |
| C-S | CC(=O)N1CCC([S](=O)=O)CC1=O + methyl radical, [CH3] | 72.3 |
| C-C | methyl radical, [CH3] + CS(=O)(=O)C1CCN([C]=O)C(=O)C1 | 89.1 |
| C-H | CC(=O)N1CCC(S(C)(=O)=O)[CH]C1=O + hydrogen atom, [H] | 93.1 |
| C-H | CC(=O)N1[CH]CC(S(C)(=O)=O)CC1=O + hydrogen atom, [H] | 94.4 |
| C-N | acetyl radical, C[C]=O + CS(=O)(=O)C1CC[N]C(=O)C1 | 95.8 |
| C-H | CC(=O)N1CC[C](S(C)(=O)=O)CC1=O + hydrogen atom, [H] | 96.1 |
| C-H | [CH2]C(=O)N1CCC(S(C)(=O)=O)CC1=O + hydrogen atom, [H] | 98.1 |
| C-H | CC(=O)N1C[CH]C(S(C)(=O)=O)CC1=O + hydrogen atom, [H] | 98.5 |
| C-H | [CH2]S(=O)(=O)C1CCN(C(C)=O)C(=O)C1 + hydrogen atom, [H] | 104.8 |